# Calculated isomers (gas phase, 298.15 K)

## C10H10O3S (±3 kJ/mol)

isomer                              relative enthalpy (kJ/mol)
O=C(O)[C@@H]1CC[C@@H](c2cccs2)C1=O  0
O=C(S)CCC(=O)Oc1ccccc1              5
CSC(=O)CC(=O)Oc1ccccc1              18
O=C(O)CC(=S)OCc1ccccc1              29
O=C(/C=C(\O)Oc1ccccc1)CS            63
CC(=O)CC(=O)CC(=O)c1cccs1           63
CC(=O)C(=O)CCC(=O)c1cccs1           68
CC(=O)CC(=O)C(=O)Cc1cccs1           94
Cc1ccc(C(=O)C(=O)[S@@](C)=O)cc1     161
O=C(CCC(=O)[C@@H]1CO1)c1cccs1       176
O=C(/C=C(\O)c1cccs1)C[C@@H]1CO1     176
CC#CCOC(=O)OCc1cccs1                207

## C9H13NO (±2 kJ/mol)

isomer                       relative enthalpy (kJ/mol)
CC(C)CC(=O)/C=C/CC#N         0
N#C[C@@H]1CCC[C@H](C2CC2)O1  64
CC(C)ONc1ccccc1              89
C#CC/C=C/N(C)CC(C)=O         198

## C12H12N2O (±3 kJ/mol)

isomer                              relative enthalpy (kJ/mol)
Oc1nccc2c3c(ccc12)CNCC3             0
Nc1ccc(-c2ccc([C@@H]3CO3)[nH]2)cc1  153

## C4H6BrNO2 (±0.8 kJ/mol)

isomer             relative enthalpy (kJ/mol)
C/N=C(\CBr)C(=O)O  0
C/N=C(/CBr)C(=O)O  15